# Heats of reaction, computed (isolated molecules, 298.15 K, ±0.5 kcal/mol)

reaction: type, heat of reaction (kcal/mol)
CC(C)CC(O)CO + ClCl = CC(C)C(Cl)C(O)CO + Cl: chlorination of a saturated carbon, -30.5
CC(C)CC(O)CO + C = CC + CCCC(O)CO: exchange of groups with methane, 4.3
CC(C)CC(O)CO = CC(C)CC(=O)CO + [H][H]: loss of hydrogen from the alcohol, 13.1
CC(C)CC(O)CO = C=C(O)CC(C)C + O: loss of water, 4.0
CC(C)CC(O)CO = CC(C)CC(O)C=O + [H][H]: loss of hydrogen from the alcohol, 17.4
CC(C)CC(O)CO + ClCl = CC(CCl)CC(O)CO + Cl: chlorination of a saturated carbon, -28.3
CC(C)CC(O)CO + C = CCC + CCC(O)CO: exchange of groups with methane, 4.2
CC(C)CC(O)CO = CC(C)C=CCO + O: loss of water, 11.8
CC(O)C(F)F = C=CC(F)F + O: loss of water, 14.3
CC(O)C(F)F + C = CC + OCC(F)F: exchange of groups with methane, 7.2
CC(O)C(F)F + ClCl = CC(O)C(F)(F)Cl + Cl: chlorination of a saturated carbon, -29.3
CC(O)C(F)F = CC=C(F)F + O: loss of water, 16.0
CC(O)C(F)F + ClCl = OC(CCl)C(F)F + Cl: chlorination of a saturated carbon, -26.0
CC(O)C(F)F = CC(=O)C(F)F + [H][H]: loss of hydrogen from the alcohol, 20.7